**Bonds broken and formed (computed, gas phase, 298.15 K, bond dissociation enthalpies in kJ/mol, from a machine-learned potential, ±2 kJ/mol)**

COC(=O)C1CC=CC(=O)C1 + F → CF + O=C1C=CCC(C(=O)O)C1
Broken: C-O in COC(=O)C1CC=CC(=O)C1 370.9, F-H in F 570.3
Formed: C-F in CF 461.5, O-H in O=C1C=CCC(C(=O)O)C1 461.6
ΔH = 941.2 - 923.1 = 18.1 kJ/mol

COC1CC=CC(=O)C1 + Cl → O=C1C=CCC(Cl)C1 + CO
Broken: C-O in COC1CC=CC(=O)C1 358.9, Cl-H in Cl 431.1
Formed: C-Cl in O=C1C=CCC(Cl)C1 351.3, O-H in CO 438.1
ΔH = 790.0 - 789.4 = 0.6 kJ/mol